## Enthalpies of isomers of C18H20N2O2, computed (gas phase, 298.15 K, ±0.3 kcal/mol)

isomer: ΔH relative to the lowest isomer listed (kcal/mol)
- N#C[C@]12[C@H](C(=O)[C@@H]3CCc4ccncc4C3)CCC[C@H]1[C@H]2O: 2.2
- N#C[C@]12[C@@H](C(=O)[C@@H]3CCc4ccncc4C3)CCC[C@@H]1[C@H]2O: 26.3
- N#C[C@]12[C@H](C(=O)[C@H]3CCc4ccncc4C3)CCC[C@H]1[C@H]2O: 0.0